Geometry, calculated (isolated molecules, Å, at the energy minimum):

**CS(=O)(=O)CC(=O)CB(O)O, C4H9BO5S**

Rotational constants (GHz): 1.824, 0.605, 0.548

20
CS(=O)(=O)CC(=O)CB(O)O C4H9BO5S
H -1.672 0.466 -2.768
O 0.636 -2.056 1.147
S 0.483 0.373 -1.840
O 1.045 1.076 -2.950
O -1.684 0.647 0.702
H 1.471 0.757 1.512
H 0.142 1.000 2.654
C 0.449 0.466 1.754
H 0.899 -1.707 0.286
H -1.556 -0.743 -1.449
H 1.005 2.085 -0.395
C -1.065 -0.314 -2.317
H -0.670 2.238 -1.005
B 0.380 -1.097 2.068
O 0.065 -1.460 3.340
O 1.256 -0.665 -1.203
H 0.061 -2.415 3.439
H -0.823 -1.081 -3.049
C 0.069 1.561 -0.582
C -0.492 0.868 0.656

**CS(=O)(=O)CC(=O)CC(=O)OO, C5H8O6S**

Rotational constants (GHz): 1.868, 0.400, 0.371

20
CS(=O)(=O)CC(=O)CC(=O)OO C5H8O6S
O 2.849 2.111 0.716
O -2.804 -0.437 -1.647
C 1.579 1.763 0.471
C 0.294 -0.366 0.728
H -0.874 -2.873 -0.026
H -1.823 -0.108 1.017
H -1.992 -3.178 -1.389
H 2.401 -0.211 0.403
C 1.498 0.310 0.100
C -1.078 0.047 0.240
H -2.627 -2.534 0.152
O 0.423 -1.245 1.547
H 1.996 3.766 0.977
O 2.940 3.509 1.035
H 1.387 0.253 -0.986
H -1.100 1.077 -0.112
O 0.664 2.548 0.543
C -1.780 -2.548 -0.528
S -1.546 -0.928 -1.182
O -0.409 -0.957 -2.059

**CS(=O)(=O)CC(=O)CC(F)(F)F, C5H7F3O3S**

Rotational constants (GHz): 1.697, 0.436, 0.404

19
CS(=O)(=O)CC(=O)CC(F)(F)F C5H7F3O3S
C 0.888 -1.996 -1.818
O 0.472 0.564 -2.030
C 0.316 -0.115 0.800
H 0.272 1.910 0.090
C 0.451 1.378 1.023
H 1.455 1.585 1.384
H -1.127 -1.597 0.193
H 0.347 -2.919 -1.632
H 1.660 -1.831 -1.071
S -0.253 -0.653 -1.793
F -0.355 3.199 2.255
F -0.370 1.277 3.229
C -0.523 1.892 2.054
F -1.798 1.707 1.676
H 1.311 -1.995 -2.819
H -1.659 0.083 -0.114
O 1.104 -0.900 1.272
O -1.379 -0.993 -2.605
C -0.809 -0.597 -0.094